## Electron affinities of radicals, computed (gas phase, 298.15 K, ±0.02 eV)

radical                                 anion                                    electron affinity (eV)
CP(C)C1[N]C1CCl                         CP(C)C1[N-]C1CCl                         1.750
O=C([CH]c1ccc([N+](=O)[O-])cc1)CC(O)Cl  O=C([CH-]c1ccc([N+](=O)[O-])cc1)CC(O)Cl  3.359
[CH2]C(=O)Nc1cccc2cc[nH]c12             [CH2-]C(=O)Nc1cccc2cc[nH]c12             2.282
CC(=O)[N]c1cccc2cc[nH]c12               CC(=O)[N-]c1cccc2cc[nH]c12               2.714
CC(=O)Nc1cccc2c1[N]C=C2                 CC(=O)Nc1cccc2cc[n-]c12                  2.695
N#C[CH]c1ccc(C(F)(F)F)[nH]1             N#C[CH-]c1ccc(C(F)(F)F)[nH]1             2.105
N#CCC1=CC=C(C(F)(F)F)[N]1               N#CCc1ccc(C(F)(F)F)[n-]1                 3.328
[O]C(=O)n1cnnc1                         O=C([O-])n1cnnc1                         4.875
[CH2]C(=O)CSCF                          [CH2-]C(=O)CSCF                          2.286
CC(=O)[CH]SCF                           CC(=O)[CH-]SCF                           2.180